Calculated bonds broken and formed (gas phase, 298.15 K, bond dissociation enthalpies in kcal/mol, from a machine-learned potential, ±0.5 kcal/mol)

COCC(C)OC(C)=O + F -> CC(=O)F + COCC(C)O
Broken: C-O in COCC(C)OC(C)=O 99.5, F-H in F 136.3
Formed: C-F in CC(=O)F 121.7, O-H in COCC(C)O 107.4
ΔH = 235.8 - 229.1 = 6.7 kcal/mol

NCCC(N)O + Br -> NCBr + CC(N)O
Broken: C-C in NCCC(N)O 86.1, Br-H in Br 87.2
Formed: C-Br in NCBr 68.1, C-H in CC(N)O 102.5
ΔH = 173.3 - 170.6 = 2.7 kcal/mol